Enthalpies of isomers of C10H15ClSi, calculated (gas phase, 298.15 K, ±0.5 kcal/mol):

isomer                       enthalpy above the lowest of these (kcal/mol)
[SiH3][C@@H](Cl)CCCc1ccccc1  33.9
C[Si](C)(C)Cc1cccc(Cl)c1     0.0